A relaxed molecule, calculated positions (Å). Atoms in the order of the SMILES, hydrogens last

23
C9H12O2
C 2.370 -3.038 0.582
O 1.578 -3.751 -0.352
C 0.507 -3.094 -0.838
C 0.107 -1.845 -0.545
C -1.079 -1.293 -1.168
C -1.584 -0.057 -0.970
C -1.026 0.950 -0.092
C -1.574 2.162 0.082
C -0.994 3.194 0.965
C 0.271 3.866 0.639
O 0.212 2.856 1.646
H 3.172 -3.709 0.873
H 2.785 -2.137 0.130
H 1.781 -2.764 1.458
H -0.038 -3.714 -1.536
H 0.661 -1.239 0.156
H -1.602 -1.946 -1.858
H -2.484 0.217 -1.510
H -0.123 0.725 0.462
H -2.488 2.429 -0.435
H -1.699 3.749 1.575
H 0.787 3.572 -0.267
H 0.460 4.867 1.004

Bonds of each atom but hydrogen, with their lengths:
C1: O2 1.417, H12 1.085, H13 1.090, H14 1.091
O2: C1 1.417, C3 1.347
C3: O2 1.347, C4 1.344, H15 1.081
C4: C3 1.344, C5 1.449, H16 1.080
C5: C4 1.449, C6 1.350, H17 1.084
C6: C5 1.350, C7 1.448, H18 1.085
C7: C6 1.448, C8 1.341, H19 1.083
C8: C7 1.341, C9 1.477, H20 1.084
C9: C8 1.477, C10 1.469, O11 1.426, H21 1.085
C10: C9 1.469, O11 1.427, H22 1.083, H23 1.082
O11: C9 1.426, C10 1.427

Double bonds: C3=C4, C5=C6, C7=C8

SMILES: CO/C=C/C=C\C=C\[C@@H]1CO1